Calculated conformers (isolated molecules, atoms numbered as in the SMILES, hydrogens last, ±0.1 kcal/mol)

Fc1cnc(S)n1C(F)F:

| conformer | shape | ΔE (kcal/mol) |
| --- | --- | --- |
| 1 | N4-C5-S6-H12 -94°; C5-N7-C8-F9 -119° | 0.00 |
| 2 | N4-C5-S6-H12 0°; C5-N7-C8-F9 58° | 0.29 |
| 3 | N4-C5-S6-H12 28°; C5-N7-C8-F9 -120° | 0.60 |
| 4 | N4-C5-S6-H12 148°; C5-N7-C8-F9 58° | 0.76 |

C=CCC(=O)C(=O)C(C)C:

| conformer | shape | ΔE (kcal/mol) |
| --- | --- | --- |
| 1 | C1-C2-C3-C4 -100°; C2-C3-C4-O5 -99°; C3-C4-C6-O7 24°; C4-C6-C8-C9 -166° | 0.00 |
| 2 | C1-C2-C3-C4 127°; C2-C3-C4-O5 8°; C3-C4-C6-O7 -11°; C4-C6-C8-C9 165° | 0.28 |
| 3 | C1-C2-C3-C4 -127°; C2-C3-C4-O5 -4°; C3-C4-C6-O7 -4°; C4-C6-C8-C9 161° | 0.31 |
| 4 | C1-C2-C3-C4 107°; C2-C3-C4-O5 -108°; C3-C4-C6-O7 1°; C4-C6-C8-C9 161° | 0.36 |
| 5 | C1-C2-C3-C4 -104°; C2-C3-C4-O5 -92°; C3-C4-C6-O7 9°; C4-C6-C8-C9 158° | 0.50 |

NC(=O)/C=C/C=C/[N+](=O)[O-]:

| conformer | shape | ΔE (kcal/mol) |
| --- | --- | --- |
| 1 | H11-N1-C2-O3 2°; N1-C2-C4-C5 -180°; C4-C5-C6-C7 -180°; C6-C7-N8-O9 -179° | 0.00 |
| 2 | H11-N1-C2-O3 -9°; N1-C2-C4-C5 26°; C4-C5-C6-C7 -179°; C6-C7-N8-O9 -179° | 2.00 |
| 3 | H11-N1-C2-O3 -3°; N1-C2-C4-C5 -180°; C4-C5-C6-C7 34°; C6-C7-N8-O9 178° | 3.12 |
| 4 | H11-N1-C2-O3 -9°; N1-C2-C4-C5 25°; C4-C5-C6-C7 -33°; C6-C7-N8-O9 0° | 4.93 |